Computed tautomeric equilibria (isolated molecules, 298.15 K, ±0.017 eV)

tautomer A     tautomer B     ΔH (A to B) (eV)  ΔG (A to B) (eV)  B at equilibrium (%)
OCCC=CC=C(O)O  O=C(O)CC=CCCO  -0.883            -0.906            >99
ON=C(CF)CCF    O=NC(CF)CCF    0.761             0.738             <1